Computed positions (pm) and forces (nN, ±0.014), a distorted molecule. Atoms in the order of the SMILES, hydrogens last

**C=C(C)/C(C)=C/C(F)F**

Energy above the relaxed shape: 27 zJ

C1: at (15.2, -162.8, 176.3); force (-0.028, -0.006, 0.038)
C2: at (-35.0, -57.9, 109.4); force (-0.003, -0.005, 0.023)
C3: at (-155.3, 14.7, 163.0); force (0.006, -0.038, 0.078)
C4: at (26.0, -11.2, -16.8); force (-0.178, 0.107, 0.060)
C5: at (147.5, -85.1, -65.8); force (0.005, 0.001, 0.021)
C6: at (-28.2, 93.2, -81.6); force (-3.312, 1.868, 1.527)
C7: at (20.1, 153.6, -208.2); force (-0.221, 0.157, 0.037)
F8: at (-76.9, 144.1, -303.8); force (0.048, -0.001, 0.016)
F9: at (42.0, 287.0, -189.6); force (0.016, -0.044, -0.025)
H10: at (-30.3, -195.8, 268.6); force (0.015, 0.011, -0.031)
H11: at (101.3, -218.0, 141.8); force (0.003, 0.003, -0.006)
H12: at (-187.1, -30.0, 256.8); force (0.003, -0.007, -0.022)
H13: at (-133.1, 119.8, 181.1); force (-0.005, -0.009, 0.009)
H14: at (-238.7, 10.3, 93.0); force (-0.007, -0.008, 0.002)
H15: at (123.8, -190.1, -82.6); force (-0.010, 0.010, -0.007)
H16: at (186.6, -44.6, -158.5); force (0.008, 0.004, -0.021)
H17: at (226.9, -81.0, 8.7); force (-0.009, 0.007, -0.011)
H18: at (-124.7, 147.9, -38.5); force (3.662, -2.024, -1.708)
H19: at (111.0, 111.0, -249.4); force (0.007, -0.024, 0.018)

Bond to hydrogen, length, relaxed length, force on H away from its neighbour:
C1–H10 108.1 108.1 -0.036
C1–H11 107.9 107.9 0.003
C3–H12 108.7 108.7 -0.017
C3–H13 108.9 108.9 -0.008
C3–H14 109.0 109.0 0.004
C5–H15 108.9 108.9 -0.006
C5–H16 108.5 108.5 0.022
C5–H17 109.0 109.0 -0.014
C6–H18 119.0 108.2 -4.518
C7–H19 108.5 108.5 0.008